Computed positions (Å) and forces (eV/Å, ±0.009), a distorted molecule. Atoms in the order of the SMILES, hydrogens last

COc1ccc([C@@](O)(C#N)CCCl)cc1

Energy above the relaxed shape: 3.384 eV

atom x y z Fx Fy Fz
C1 4.049 1.512 -1.783 5.335 -9.134 0.424
O2 3.205 0.337 -2.117 -0.231 2.072 2.023
C3 2.129 0.219 -1.240 0.201 -4.194 -4.982
C4 1.890 0.928 -0.146 2.875 4.434 1.423
C5 0.817 0.750 0.618 -3.354 -3.356 1.224
C6 0.020 -0.424 0.273 -2.818 6.573 8.055
C7 -1.402 -0.667 1.127 2.232 -0.243 -4.103
O8 -1.590 -2.049 1.194 1.788 -1.899 1.476
C9 -1.355 -0.061 2.395 0.917 2.827 5.792
N10 -1.264 0.476 3.465 -0.413 -1.901 -3.802
C11 -2.593 -0.075 0.311 0.284 -0.517 2.784
C12 -3.843 -0.353 1.161 -0.305 -5.647 -8.691
Cl13 -5.240 0.217 0.116 0.110 -0.033 0.441
C14 0.227 -1.040 -0.809 -2.793 -7.149 -5.665
C15 1.240 -0.854 -1.663 3.530 3.315 0.997
H16 4.620 1.322 -0.799 -1.201 0.360 -1.158
H17 3.575 2.323 -1.779 -3.791 6.523 -0.264
H18 4.835 1.354 -2.533 -0.340 0.950 0.021
H19 2.564 1.785 0.129 -0.596 -0.991 -0.383
H20 0.565 1.313 1.511 0.264 0.075 -0.230
H21 -0.755 -2.480 1.634 -2.386 1.344 -1.267
H22 -2.598 -0.573 -0.622 -0.316 -0.435 -0.878
H23 -2.490 0.982 0.194 0.341 0.637 -0.199
H24 -3.982 -1.512 1.155 0.185 2.260 0.662
H25 -3.947 0.088 1.990 -0.398 3.187 6.314
H26 -0.508 -1.896 -1.099 1.157 1.404 0.655
H27 1.552 -1.428 -2.495 -0.278 -0.464 -0.670